# Computed geometry of CC(C)[C@H]1CCCC[C@]2(C)CCN[C@@H]12, C13H25N (isolated molecules, Å, at the energy minimum)

Rotational constants (GHz): 0.870, 0.652, 0.460

39
CC(C)[C@H]1CCCC[C@]2(C)CCN[C@@H]12
C -0.1135 -1.8613 -0.2360
H -1.5862 -0.8131 -1.3053
H 0.9589 -1.8266 -0.0334
C 0.0537 -1.4949 -3.2205
H -0.7826 -3.2996 1.1964
C -0.7801 0.6553 -0.0250
C -0.5707 -0.0673 2.4248
H -1.4374 2.2876 2.0996
H 1.8544 0.8896 -1.5049
H -1.8400 0.6146 0.2781
N -0.4967 1.9177 -0.7191
C -0.4514 2.2925 1.6323
C 1.7085 -0.0321 -2.0596
H 1.9163 0.9522 2.2079
H -0.2561 -2.6828 -0.9387
H 0.3443 3.6568 0.1182
H 0.4269 -1.2182 -4.2064
C -0.0379 0.8420 1.3176
C -0.8421 -2.2180 1.0608
C -0.5144 3.0024 0.2753
H -1.6572 0.0619 2.4723
C -0.5746 -0.5841 -0.9465
H 1.8583 1.5540 0.5504
H -1.4133 3.6186 0.2009
H -0.1753 0.3006 3.3767
H -0.6747 -2.0490 3.1924
H 1.8474 -0.1771 0.8567
H -1.1599 2.0880 -1.4610
C -0.2684 -1.5536 2.3077
H 2.1850 0.0778 -3.0350
C 0.2260 -0.3299 -2.2452
H -0.2161 0.5487 -2.7188
H -0.9944 -1.7808 -3.3244
H 0.8117 -1.7224 2.3335
C 1.4844 0.7809 1.2197
H -1.9071 -1.9797 0.9704
H 2.2210 -0.8432 -1.5402
H 0.6119 -2.3741 -2.8985
H 0.2415 2.7669 2.3269